## Calculated effects of one substituent (gas phase, 298.15 K, from a machine-learned potential, ±2 kJ/mol)

### Bond dissociation enthalpy

substituent: molecule, product, bond dissociation enthalpy (kJ/mol)
- H: CC(O)CC(=O)N=[N+]=[N-], C[CH]O + [CH2]C(=O)N=[N+]=[N-], 352
- aminomethyl: [N-]=[N+]=NC(=O)CC(O)CCN, [CH2]C(=O)N=[N+]=[N-] + NCC[CH]O, 332
- formyl: [N-]=[N+]=NC(=O)CC(O)CC=O, [CH2]C(=O)N=[N+]=[N-] + O=CC[CH]O, 345
- phenyl: [N-]=[N+]=NC(=O)CC(O)Cc1ccccc1, [CH2]C(=O)N=[N+]=[N-] + O[CH]Cc1ccccc1, 353
- acetyl: CC(=O)CC(O)CC(=O)N=[N+]=[N-], CC(=O)C[CH]O + [CH2]C(=O)N=[N+]=[N-], 345
- ethyl: CCCC(O)CC(=O)N=[N+]=[N-], CCC[CH]O + [CH2]C(=O)N=[N+]=[N-], 351
- tert-butyl: CC(C)(C)CC(O)CC(=O)N=[N+]=[N-], CC(C)(C)C[CH]O + [CH2]C(=O)N=[N+]=[N-], 347
- carboxy: [N-]=[N+]=NC(=O)CC(O)CC(=O)O, [CH2]C(=O)N=[N+]=[N-] + O=C(O)C[CH]O, 345

### Deprotonation enthalpy

substituent: molecule, product, deprotonation enthalpy (kJ/mol)
- acetoxy: CC(=O)ON1CCC(C#N)CC1=O, CC(=O)ON1CC[C-](C#N)CC1=O, 1508
- phenyl: N#CC1CCN(c2ccccc2)C(=O)C1, N#C[C-]1CCN(c2ccccc2)C(=O)C1, 1516
- bromo: N#CC1CCN(Br)C(=O)C1, N#C[C-]1CCN(Br)C(=O)C1, 1502
- cyclopropyl: N#CC1CCN(C2CC2)C(=O)C1, N#C[C-]1CCN(C2CC2)C(=O)C1, 1527
- benzyl: N#CC1CCN(Cc2ccccc2)C(=O)C1, N#C[C-]1CCN(Cc2ccccc2)C(=O)C1, 1523
- amino: N#CC1CCN(N)C(=O)C1, N#C[C-]1CCN(N)C(=O)C1, 1521
- H: N#CC1CCNC(=O)C1, N#C[C-]1CCNC(=O)C1, 1525
- acetamido: CC(=O)NN1CCC(C#N)CC1=O, CC(=O)NN1CC[C-](C#N)CC1=O, 1505
- acetyl: CC(=O)N1CCC(C#N)CC1=O, CC(=O)N1CC[C-](C#N)CC1=O, 1504
- methylthio: CSN1CCC(C#N)CC1=O, CSN1CC[C-](C#N)CC1=O, 1515
- tert-butyl: CC(C)(C)N1CCC(C#N)CC1=O, CC(C)(C)N1CC[C-](C#N)CC1=O, 1530
- aminomethyl: N#CC1CCN(CN)C(=O)C1, N#C[C-]1CCN(CN)C(=O)C1, 1517
- hydroxymethyl: N#CC1CCN(CO)C(=O)C1, N#C[C-]1CCN(CO)C(=O)C1, 1515
- vinyl: C=CN1CCC(C#N)CC1=O, C=CN1CC[C-](C#N)CC1=O, 1513
- trifluoromethyl: N#CC1CCN(C(F)(F)F)C(=O)C1, N#C[C-]1CCN(C(F)(F)F)C(=O)C1, 1495
- dimethylamino: CN(C)N1CCC(C#N)CC1=O, CN(C)N1CC[C-](C#N)CC1=O, 1524
- chloro: N#CC1CCN(Cl)C(=O)C1, N#C[C-]1CCN(Cl)C(=O)C1, 1501
- carboxy: N#CC1CCN(C(=O)O)C(=O)C1, N#C[C-]1CCN(C(=O)O)C(=O)C1, 1481
- ethynyl: C#CN1CCC(C#N)CC1=O, C#CN1CC[C-](C#N)CC1=O, 1503
- hydroxy: N#CC1CCN(O)C(=O)C1, N#C[C-]1CCN(O)C(=O)C1, 1506

### Proton affinity

substituent: molecule, product, proton affinity (kJ/mol)
- carboxy: O=C(O)c1nc(-c2ccccc2)co1, O=C(O)c1[nH+]c(-c2ccccc2)co1, 888
- ethynyl: C#Cc1nc(-c2ccccc2)co1, C#Cc1[nH+]c(-c2ccccc2)co1, 904
- tert-butyl: CC(C)(C)c1nc(-c2ccccc2)co1, CC(C)(C)c1[nH+]c(-c2ccccc2)co1, 939
- vinyl: C=Cc1nc(-c2ccccc2)co1, C=Cc1[nH+]c(-c2ccccc2)co1, 922
- benzyl: c1ccc(Cc2nc(-c3ccccc3)co2)cc1, c1ccc(Cc2[nH+]c(-c3ccccc3)co2)cc1, 945
- hydroxymethyl: OCc1nc(-c2ccccc2)co1, OCc1[nH+]c(-c2ccccc2)co1, 925
- cyano: N#Cc1nc(-c2ccccc2)co1, N#Cc1[nH+]c(-c2ccccc2)co1, 843
- H: c1ccc(-c2cocn2)cc1, c1ccc(-c2coc[nH+]2)cc1, 896
- methylsulfonyl: CS(=O)(=O)c1nc(-c2ccccc2)co1, CS(=O)(=O)c1[nH+]c(-c2ccccc2)co1, 881
- isopropyl: CC(C)c1nc(-c2ccccc2)co1, CC(C)c1[nH+]c(-c2ccccc2)co1, 935
- ethyl: CCc1nc(-c2ccccc2)co1, CCc1[nH+]c(-c2ccccc2)co1, 929
- methoxycarbonyl: COC(=O)c1nc(-c2ccccc2)co1, COC(=O)c1[nH+]c(-c2ccccc2)co1, 907
- mercapto: Sc1nc(-c2ccccc2)co1, Sc1[nH+]c(-c2ccccc2)co1, 907
- methylthio: CSc1nc(-c2ccccc2)co1, CSc1[nH+]c(-c2ccccc2)co1, 925
- methoxy: COc1nc(-c2ccccc2)co1, COc1[nH+]c(-c2ccccc2)co1, 923
- acetoxy: CC(=O)Oc1nc(-c2ccccc2)co1, CC(=O)Oc1[nH+]c(-c2ccccc2)co1, 928
- formyl: O=Cc1nc(-c2ccccc2)co1, O=Cc1[nH+]c(-c2ccccc2)co1, 880
- trifluoromethyl: FC(F)(F)c1nc(-c2ccccc2)co1, FC(F)(F)c1[nH+]c(-c2ccccc2)co1, 859
- nitro: O=[N+]([O-])c1nc(-c2ccccc2)co1, O=[N+]([O-])c1[nH+]c(-c2ccccc2)co1, 840
- carbamoyl: NC(=O)c1nc(-c2ccccc2)co1, NC(=O)c1[nH+]c(-c2ccccc2)co1, 901